Tautomeric equilibria (computed, gas phase, 298.15 K, machine-learned potential, ±1.7 kJ/mol)

tautomer A       tautomer B       ΔH (A to B) (kJ/mol)  ΔG (A to B) (kJ/mol)  B at equilibrium (%)
CS(=O)CC(=O)Br   CS(=O)C=C(O)Br   40                    44                    <1
CS(=O)CC(=O)CCO  CS(=O)CC(O)=CCO  37                    34                    <1
CS(=O)CC(=O)CCO  CS(=O)C=C(O)CCO  26                    22                    <1